Bonds broken and formed (calculated, gas phase, 298.15 K, bond dissociation enthalpies in kJ/mol, from a machine-learned potential, ±2 kJ/mol):

O=C(O)c1cc(Cl)on1 + chlorine (ClCl) → O=C(O)Cl + Clc1cc(Cl)on1; broken C-C in O=C(O)c1cc(Cl)on1 443.9, Cl-Cl in chlorine (ClCl) 242.0; formed C-Cl in O=C(O)Cl 352.0, C-Cl in Clc1cc(Cl)on1 407.8; ΔH 685.9 - 759.8 = -73.9 kJ/mol

C=Cc1ccc(Cl)nc1 + hydrogen sulfide (S) → C=Cc1ccc(S)nc1 + hydrogen chloride (Cl); broken C-Cl in C=Cc1ccc(Cl)nc1 389.9, S-H in hydrogen sulfide (S) 380.5; formed C-S in C=Cc1ccc(S)nc1 357.5, Cl-H in hydrogen chloride (Cl) 431.1; ΔH 770.4 - 788.6 = -18.2 kJ/mol